Bond dissociation enthalpy by substituent, computed (isolated molecules, 298.15 K, machine-learned potential, ±0.4 kcal/mol)

substituent	molecule	product	bond dissociation enthalpy (kcal/mol)
methylthio	CSCC(Cl)[N+](=O)[O-]	CSC[C](Cl)[N+](=O)[O-] + [H]	92.7
H	CC(Cl)[N+](=O)[O-]	C[C](Cl)[N+](=O)[O-] + [H]	92.9
methyl	CCC(Cl)[N+](=O)[O-]	CC[C](Cl)[N+](=O)[O-] + [H]	93.4
chloromethyl	O=[N+]([O-])C(Cl)CCCl	O=[N+]([O-])[C](Cl)CCCl + [H]	93.4
4-nitrophenyl	O=[N+]([O-])c1ccc(CC(Cl)[N+](=O)[O-])cc1	O=[N+]([O-])[C](Cl)Cc1ccc([N+](=O)[O-])cc1 + [H]	93.6
chloro	O=[N+]([O-])C(Cl)CCl	O=[N+]([O-])[C](Cl)CCl + [H]	94.2